## Geometry and vibrations of c1cc2c([nH]1)C[C@@H](N[C@@H]1C[C@]34CCC[C@@H]3C[C@H]14)NCNC2, C17H26N4, computed (isolated molecules, Å, at the energy minimum)

Vibrational wavenumbers, cm⁻¹: 26, 39, 61, 71, 74, 111, 156, 177, 201, 234, 238, 267, 282, 316, 328, 342, 363, 390, 399, 433, 473, 483, 497, 547, 580, 594, 610, 621, 637, 651, 682, 687, 714, 756, 772, 774, 792, 811, 840, 846, 847, 855, 860, 887, 904, 916, 918, 928, 932, 952, 964, 994, 1004, 1009, 1025, 1035, 1048, 1071, 1078, 1100, 1101, 1120, 1133, 1136, 1146, 1156, 1175, 1181, 1192, 1204, 1211, 1214, 1229, 1229, 1238, 1245, 1254, 1260, 1266, 1285, 1292, 1304, 1308, 1314, 1317, 1320, 1340, 1349, 1353, 1365, 1390, 1400, 1408, 1422, 1453, 1468, 1474, 1479, 1481, 1489, 1498, 1502, 1504, 1510, 1513, 1517, 1521, 1529, 1634, 2924, 2946, 2952, 2970, 2999, 3048, 3049, 3052, 3054, 3058, 3068, 3068, 3072, 3095, 3103, 3105, 3110, 3118, 3122, 3135, 3237, 3271, 3506, 3508, 3540, 3672
Zero-point energy: 1103 kJ/mol
Entropy at 298.15 K (vibrations below 60 cm^-1 counted as 60): 563.3 J/(mol K)
Rotational constants (GHz): 0.720, 0.168, 0.146

47
C17H26N4
C -2.2701 -3.2832 -2.1123
C -1.2487 1.1898 1.2799
H -0.1990 3.9573 4.7934
C -1.1704 -2.5426 -2.6358
H -1.0453 0.1329 1.4488
C -1.0057 2.1146 2.5005
N -2.1564 -1.3472 -1.0520
C -0.2446 -3.0094 -3.7223
H 1.8744 3.7573 2.9148
C -0.0356 1.8847 0.5730
H -2.2193 1.3092 0.7997
C -1.1270 -1.3402 -1.9594
H 0.3072 4.4840 2.5361
H -0.4749 1.0212 4.2984
H -2.2975 -0.6299 -0.3650
H 0.9041 -2.5686 -1.1564
N 0.9279 -2.1528 -3.8725
H 0.9599 0.3042 2.6256
H -0.5538 0.6574 -1.5284
H -3.7037 -2.7104 -0.5013
C 0.8024 3.5706 2.8663
C 0.3955 2.3858 2.0219
N 1.0918 -0.3938 0.0916
N 1.6283 -1.9635 -1.5268
C 1.2019 -0.5889 -1.3492
C 1.2050 0.9763 0.5438
H -2.5925 -4.2629 -2.4230
H 0.0454 0.0323 -3.0627
H 1.3295 -2.2895 -4.7897
H -1.5671 3.0324 2.2915
C 0.2283 3.1107 4.2589
H 2.2412 -3.4353 -2.7979
C 1.3497 1.1564 2.0670
H -1.7681 2.1863 4.5702
H 2.8470 -1.8162 -3.1923
H 1.0313 2.7152 4.8789
C -2.8557 -2.5192 -1.1337
C -0.8565 1.9992 4.0058
H 1.9857 0.0499 -1.7839
C 1.9671 -2.3744 -2.8683
H -0.2593 2.5329 -0.2712
C -0.1440 -0.2232 -2.0245
H -0.7737 -3.0092 -4.6776
H 1.8340 -0.9370 0.5176
H 2.3587 1.3753 2.4133
H 2.0136 1.5168 0.0303
H 0.0393 -4.0551 -3.5211